Proton affinity by substituent (calculated, isolated molecules, 298.15 K, ±0.5 kcal/mol):

substituent	molecule	product	proton affinity (kcal/mol)
trifluoromethyl	NC(O)C(=O)NCC(F)(F)F	NC(O)C(=[OH+])NCC(F)(F)F	208.4
ethynyl	C#CCNC(=O)C(N)O	C#CCNC(=[OH+])C(N)O	214.2
acetyl	CC(=O)CNC(=O)C(N)O	CC(=O)CNC(=[OH+])C(N)O	215.2
vinyl	C=CCNC(=O)C(N)O	C=CCNC(=[OH+])C(N)O	216.7
cyclopropyl	NC(O)C(=O)NCC1CC1	NC(O)C(=[OH+])NCC1CC1	217.5
hydroxymethyl	NC(O)C(=O)NCCO	NC(O)C(=[OH+])NCCO	217.6
ethyl	CCCNC(=O)C(N)O	CCCNC(=[OH+])C(N)O	218.1
isopropyl	CC(C)CNC(=O)C(N)O	CC(C)CNC(=[OH+])C(N)O	218.5